## Tautomers, computed (isolated molecules, 298.15 K, ±1.5 to 4 kJ/mol)

| tautomer A | tautomer B | ΔH (A to B) (kJ/mol) | ΔG (A to B) (kJ/mol) | B at equilibrium (%) |
| --- | --- | --- | --- | --- |
| CN(C)c1cc(C(N)=O)c(OCc2ccccc2)cn1 | CN(C)c1cc(C(=N)O)c(OCc2ccccc2)cn1 | 51.7 | 55.9 | <1 |
| CCOC(=O)C(O)F | CCOC(O)C(=O)F | 31.5 | 29.8 | <1 |
| CCOC(=O)C(O)F | CCOC(O)=C(O)F | 144.0 | 141.9 | <1 |